Calculated reaction enthalpies from bond strengths (gas phase, 298.15 K, bond dissociation enthalpies in kJ/mol, machine-learned potential, ±2 kJ/mol)

CCCC(=O)C[N+](=O)[O-] + S → O=C(CS)C[N+](=O)[O-] + CC; broken C-C in CCCC(=O)C[N+](=O)[O-] 349, S-H in S 380; formed C-S in O=C(CS)C[N+](=O)[O-] 280, C-H in CC 423; ΔH 729 - 703 = 26 kJ/mol